**Bond lengths and angles (computed, gas phase, atoms numbered as in the SMILES, hydrogens last)**

CC(C)/C(=C/c1nnc([N+](=O)[O-])o1)c1nnsn1

bond	length (Å)
C1-C2	1.520
C2-C3	1.531
C2-C4	1.509
C4=C5	1.342
C5-C6	1.447
C6:N7	1.301
N7:N8	1.392
N8:C9	1.283
C9-N10	1.449
N10=O11	1.221
N10-O12	1.215
C9:O13	1.336
C4-C14	1.477
C14:N15	1.373
N15:N16	1.292
N16:S17	1.653
S17:N18	1.616
O13:C6	1.360
N18:C14	1.319

angle	value (degrees)
C1-C2-C3	110.8
C1-C2-C4	113.7
C3-C2-C4	109.9
C2-C4-C5	123.6
C2-C4-C14	114.8
C5-C4-C14	121.5
C4-C5-C6	126.4
C5-C6-N7	126.3
C5-C6-O13	121.3
N7-C6-O13	112.3
C6-N7-N8	106.6
N7-N8-C9	104.4
N8-C9-N10	127.3
N8-C9-O13	115.5

CC(C)/C(=C\c1nnc([N+](=O)[O-])o1)c1nnsn1

bond	length (Å)
C1-C2	1.531
C2-C3	1.530
C2-C4	1.508
C4=C5	1.349
C5-C6	1.446
C6:N7	1.304
N7:N8	1.389
N8:C9	1.283
C9-N10	1.449
N10=O11	1.215
N10-O12	1.220
C9:O13	1.334
C4-C14	1.474
C14:N15	1.380
N15:N16	1.286
N16:S17	1.660
S17:N18	1.613
O13:C6	1.367
N18:C14	1.322

angle	value (degrees)
C1-C2-C3	111.6
C1-C2-C4	111.4
C3-C2-C4	112.2
C2-C4-C5	124.7
C2-C4-C14	119.5
C5-C4-C14	115.8
C4-C5-C6	126.7
C5-C6-N7	132.7
C5-C6-O13	115.6
N7-C6-O13	111.8
C6-N7-N8	106.8
N7-N8-C9	104.6
N8-C9-N10	126.7
N8-C9-O13	115.5

CC(C)(C)[C@H]1CN(C(N)=O)C[C@H]1NC(=O)[C@H]1NCC[C@H]2CC[C@H]21

bond	length (Å)
C1-C2	1.531
C2-C3	1.532
C2-C4	1.528
C2-C5	1.542
C5-C6	1.532
C6-N7	1.462
N7-C8	1.362
C8-N9	1.386
C8=O10	1.221
N7-C11	1.462
C11-C12	1.528
C12-N13	1.445
N13-C14	1.348
C14=O15	1.223
C14-C16	1.527
C16-N17	1.469
N17-C18	1.472
C18-C19	1.522
C19-C20	1.522
C20-C21	1.549
C21-C22	1.548
C22-C23	1.549
C12-C5	1.534
C23-C16	1.520
C23-C20	1.554

angle	value (degrees)
C1-C2-C3	107.7
C1-C2-C4	108.8
C1-C2-C5	115.0
C3-C2-C4	108.9
C3-C2-C5	107.6
C4-C2-C5	108.8
C2-C5-C6	117.1
C2-C5-C12	119.8
C6-C5-C12	102.4
C5-C6-N7	103.0
C6-N7-C8	118.4
C6-N7-C11	112.0
C8-N7-C11	125.1
N7-C8-N9	115.5